Computed geometry (isolated molecules, Å, at the energy minimum):

CP(C)[C@H](OC(=O)[C@H]1[C@@H](C(=O)O)C[C@]1(N)F)[N+](=O)[O-], C9H14FN2O6P:

33
CP(C)[C@H](OC(=O)[C@H]1[C@@H](C(=O)O)C[C@]1(N)F)[N+](=O)[O-] C9H14FN2O6P
H -4.1555 -1.2098 -0.2571
H -2.8580 0.6489 -2.6567
H -4.2509 -0.1193 1.1397
H 1.2862 2.7864 2.4102
C 0.9417 -0.7432 1.1882
P -2.4174 0.5448 -0.3086
H 1.1169 2.0251 -0.3191
N 1.3329 1.7797 2.3378
H 2.7950 2.6502 -0.3539
C 2.2942 1.3733 1.3978
H -1.5331 -0.7617 1.6089
C 2.5744 0.4086 -0.4862
H -4.8000 0.4363 -0.4404
C 1.8568 -0.2371 -1.6327
H 1.5188 1.3874 3.2514
C 2.1531 1.8264 -0.0591
O 0.6858 -1.5251 2.0584
O 0.0060 -0.2658 0.3184
H -1.1760 0.1970 -2.3620
O -0.7321 -2.4856 -0.8548
O 2.0379 -1.5666 -1.6076
N -1.4783 -2.0959 0.0257
C -4.0567 -0.1762 0.0697
H 3.0410 -0.7347 1.4151
C -1.3064 -0.6897 0.5479
C -2.2046 0.0228 -2.0491
H -2.4658 -1.0226 -2.2135
H 3.6452 0.3388 -0.6722
O 1.2153 0.3384 -2.4713
H 1.4672 -1.9508 -2.2853
C 2.2823 -0.1160 0.9490
O -2.4210 -2.7164 0.4901
F 3.6051 1.6523 1.8216

Rotational constants (GHz): 0.541, 0.258, 0.243

CP(C)[C@H](OC(=O)[C@@H]1[C@H](C(=O)O)C[C@]1(N)F)[N+](=O)[O-], C9H14FN2O6P:

33
CP(C)[C@H](OC(=O)[C@@H]1[C@H](C(=O)O)C[C@]1(N)F)[N+](=O)[O-] C9H14FN2O6P
C 1.1472 2.3533 -0.0484
N -0.0739 4.0562 -1.3285
C -1.1290 -1.3748 0.1327
H 1.9680 2.1209 -2.0647
C -0.1049 1.6346 -1.6955
H -1.5445 -3.4765 2.2616
O -2.9924 -1.6729 1.4653
O -2.0663 0.2569 -1.7439
C -0.1721 2.8075 -0.6748
C 2.0574 0.2039 -1.1883
N -2.0348 -0.9415 1.2583
O -1.7250 0.0368 1.9104
F -1.2642 2.7394 0.1774
O 1.8336 -0.5708 -2.2662
P 0.1326 -2.6550 0.6440
H -1.6085 -4.3470 0.7177
C 0.8648 -1.8234 2.0987
H 1.8579 3.1303 0.2160
H -0.9201 4.2653 -1.8418
C -0.9829 0.4868 -1.2920
H 0.0951 4.7969 -0.6610
O 2.7252 -0.1447 -0.2516
H -1.8013 -1.7585 -0.6302
C -0.9467 -3.8917 1.4524
H 0.1197 -1.4961 2.8229
O -0.3988 -0.2689 -0.3176
H -0.3549 1.9027 -2.7168
H -0.2952 -4.6702 1.8494
H 1.4592 -0.9753 1.7645
C 1.4044 1.5449 -1.3319
H 0.9614 1.6918 0.7937
H 2.2536 -1.4227 -2.0872
H 1.5353 -2.5383 2.5758

Rotational constants (GHz): 0.528, 0.289, 0.232

CC(C)c1nc(C(=O)Oc2cnco2)c(C(F)(F)F)o1, C11H9F3N2O4:

29
CC(C)c1nc(C(=O)Oc2cnco2)c(C(F)(F)F)o1 C11H9F3N2O4
C -1.8230 0.0948 0.6027
C -3.2740 -0.2791 0.5161
H 2.9241 -2.0276 -5.3289
C -0.7469 -0.0610 -0.2096
H 2.6279 1.1153 1.9040
C 1.9773 -1.9223 -4.8324
H 1.2331 -0.1847 3.6596
C -0.0791 0.9512 1.5287
F -3.9060 0.0946 1.6270
O -1.4136 0.7391 1.7189
F -3.4282 -1.5926 0.3785
H 2.5810 2.5155 2.9834
C -0.7360 -0.7112 -1.5273
H 0.1000 2.5366 2.8706
H -0.3197 0.4727 4.1931
C 0.6858 0.7342 3.8693
H 1.1868 1.2514 4.6856
N 0.3636 0.4964 0.4040
C 2.0622 2.0052 2.1741
C 0.6946 -1.3163 -3.2489
O 1.9939 -1.3040 -3.6226
C 0.6596 1.6296 2.6285
F -3.8694 0.3151 -0.5137
O 0.5171 -0.7328 -2.0413
C -0.0515 -1.9175 -4.2027
H 2.0370 2.6602 1.3060
H -1.1063 -2.0970 -4.2276
O -1.7055 -1.1623 -2.0684
N 0.8152 -2.3034 -5.2264

Rotational constants (GHz): 0.457, 0.211, 0.151

CP(C)c1cc(S(=O)(=O)c2nc(C(F)F)cc(Cl)c2Br)on1, C11H9BrClF2N2O3PS:

31
CP(C)c1cc(S(=O)(=O)c2nc(C(F)F)cc(Cl)c2Br)on1 C11H9BrClF2N2O3PS
H 1.7184 -2.2136 0.0126
H 3.0939 -0.7214 2.0972
N 1.8431 0.6694 -1.5927
O -1.2605 -1.9346 -3.0895
H -1.2214 2.2708 0.7412
C 2.3847 -0.1834 -0.7526
C -3.9096 0.2660 0.7367
H 5.0752 2.2666 0.1417
C 4.2113 1.8904 -0.4055
Br -4.0518 -3.1241 -1.6440
C 1.5603 -1.3388 -0.5913
C -2.1596 -1.1784 -0.7473
O -0.6783 -3.3145 -1.0960
H 4.3030 0.5289 2.3696
H 2.6578 0.9863 1.8735
N -1.7050 -0.1190 -0.1020
F -2.9263 2.6351 1.7169
C 3.4501 0.2482 1.7525
P 4.0140 0.1188 0.0070
O 0.6394 0.1002 -2.0204
S -0.9170 -2.0500 -1.7123
H 4.4036 1.9994 -1.4705
H 3.3291 2.4721 -0.1441
C -4.3743 -0.8541 0.0552
Cl -6.0278 -1.2737 0.1763
C -3.4877 -1.6104 -0.7128
F -1.3587 1.3270 2.4870
H -4.5820 0.8663 1.3297
C 0.5067 -1.0737 -1.3949
C -1.9623 1.7583 1.3510
C -2.5684 0.5859 0.6279

Rotational constants (GHz): 0.290, 0.114, 0.088

CC(=O)[C@]1(/N=C/[C@@H]2S[C@@H](Br)CC[C@@H]2C(F)(F)F)CO1, C11H13BrF3NO2S:

32
CC(=O)[C@]1(/N=C/[C@@H]2S[C@@H](Br)CC[C@@H]2C(F)(F)F)CO1 C11H13BrF3NO2S
C 1.6033 1.6049 -1.2284
S 1.1104 2.6822 0.1364
C -2.8286 -1.4739 0.4584
H 3.5982 1.3125 -0.5354
C 2.7547 0.6959 -0.8513
C -0.6217 0.8028 0.8611
H -4.2162 -0.6942 -1.9316
H -3.3933 -2.1667 -2.4519
F 0.7606 -1.5304 2.3336
H -2.4615 -1.7368 1.4421
H 3.0613 0.1380 -1.7369
F 1.1846 0.0392 3.7422
H -3.3924 -0.7535 -3.5164
C -3.3593 -1.0768 -2.4813
C 0.6888 1.3617 1.3275
O -1.1339 -0.2213 -2.5283
H -3.5159 -2.1679 -0.0077
H 2.6951 1.0481 1.8910
C -1.9770 -0.6030 -0.3536
H 1.5797 -0.9515 -0.1110
C 1.6419 -0.5742 2.6383
C 1.8826 0.4188 1.5181
H 3.2331 -0.8956 0.4997
F 2.7830 -1.1877 2.9782
Br 2.1263 2.8003 -2.6672
N -0.6989 -0.2290 0.1259
H 0.7462 1.0484 -1.6027
H 0.5173 1.9066 2.2561
C 2.3625 -0.2891 0.2498
O -3.1555 -0.0894 0.2875
C -2.0706 -0.6051 -1.8673
H -1.5051 1.3868 1.1251

Rotational constants (GHz): 0.282, 0.225, 0.144

NC(=O)[C@]1([C@H](Cl)Cc2snnc2C[C@H]2CO2)CCC[C@H](NO)CC1, C15H23ClN4O3S:

47
NC(=O)[C@]1([C@H](Cl)Cc2snnc2C[C@H]2CO2)CCC[C@H](NO)CC1 C15H23ClN4O3S
H -1.7977 -1.9865 -1.0526
C 0.4416 1.4419 3.0310
C 0.3224 1.2623 1.5521
H 3.7706 -1.0126 1.2446
H 0.2774 2.2250 1.0453
H 0.7467 0.9892 -1.0105
H -2.5855 -1.2806 0.3449
H 1.2304 0.7700 1.2045
C 3.5534 0.2460 3.0381
C -2.0542 -1.0350 -0.5791
C 4.2333 -0.2308 1.8350
O 3.5151 1.0098 1.8305
H 2.3934 -0.9980 4.3254
S -0.4281 2.5342 3.9878
H -0.9738 -2.6600 0.9246
H 1.8234 -0.9314 2.6556
H -4.0153 -0.7423 -1.3484
H 4.1454 0.7057 3.8220
Cl -2.3534 1.4878 1.2094
H -0.8936 1.5576 -1.2626
H -1.0930 -0.3187 1.9298
N -0.0072 -2.4205 0.8086
C 2.2338 -0.3373 3.4732
H -3.5656 -0.1939 -3.6001
C -0.2257 0.0898 -2.6962
O -0.2770 0.8269 -5.4319
H -0.0078 -0.9834 -2.6691
N 1.1601 1.0919 5.1886
H -1.0261 -0.9110 -5.0034
C -0.2571 0.6693 -1.2796
H -0.6982 1.3157 -6.1412
C -0.8974 0.4273 1.1608
O 1.5214 -1.1828 -0.2801
H 0.6724 -3.1540 0.9078
H -2.5133 -1.5411 -3.2109
H -1.7573 1.3955 -3.4188
C -1.5080 0.3327 -3.4864
C -0.7449 -0.2964 -0.2004
H 0.5903 0.5552 -3.2461
N -1.3683 0.0426 -4.9154
C 0.3660 -1.3375 0.0668
N 0.3112 2.0356 5.4110
C 1.2616 0.7288 3.8759
C -3.0259 -0.3160 -1.5214
H 5.3073 -0.1304 1.7509
H -3.1039 0.7399 -1.2670
C -2.6991 -0.4805 -3.0033

Rotational constants (GHz): 0.338, 0.124, 0.106